Enthalpies of homolysis, computed (isolated molecules, 298.15 K, some bonds left out, machine-learned potential, ±1.9 kJ/mol):

C#CCn1cccc1

bond	radicals formed	enthalpy of homolysis (kJ/mol)
C-H	[C]#CCn1cccc1 + [H]	558
C-H	C#CCn1[c]ccc1 + [H]	502
C-H	C#CCn1c[c]cc1 + [H]	499
C-C	[C]#C + [CH2]n1cccc1	479
C-H	C#C[CH]n1cccc1 + [H]	340
C-N	C#C[CH2] + C1=C[N]C=C1	274

C#Cn1cccc1

bond	radicals formed	enthalpy of homolysis (kJ/mol)
C-H	[C]#Cn1cccc1 + [H]	517
C-H	C#Cn1[c]ccc1 + [H]	507
C-H	C#Cn1c[c]cc1 + [H]	500
C-N	[C]#C + C1=C[N]C=C1	457

C=C(C)n1cccc1

bond	radicals formed	enthalpy of homolysis (kJ/mol)
C-H	C=C(C)n1c[c]cc1 + [H]	499
C-H	C=C(C)n1[c]ccc1 + [H]	497
C-H	[CH]=C(C)n1cccc1 + [H]	473
C-C	C=[C]n1cccc1 + [CH3]	420
C-N	C=[C]C + C1=C[N]C=C1	382
C-H	[CH2]C(=C)n1cccc1 + [H]	373

C=CCn1cccc1

bond	radicals formed	enthalpy of homolysis (kJ/mol)
C-H	C=CCn1[c]ccc1 + [H]	501
C-H	C=CCn1c[c]cc1 + [H]	499
C-H	[CH]=CCn1cccc1 + [H]	469
C-H	C=[C]Cn1cccc1 + [H]	457
C-C	[CH]=C + [CH2]n1cccc1	393
C-H	C=C[CH]n1cccc1 + [H]	347
C-N	[CH2]C=C + C1=C[N]C=C1	276

C=Cn1cccc1

bond	radicals formed	enthalpy of homolysis (kJ/mol)
C-H	C=Cn1[c]ccc1 + [H]	501
C-H	C=Cn1c[c]cc1 + [H]	499
C-H	[CH]=Cn1cccc1 + [H]	473
C-H	C=[C]n1cccc1 + [H]	458
C-N	[CH]=C + C1=C[N]C=C1	392

CC(=O)Cn1cccc1

bond	radicals formed	enthalpy of homolysis (kJ/mol)
C-H	CC(=O)Cn1[c]ccc1 + [H]	501
C-H	CC(=O)Cn1c[c]cc1 + [H]	499
C-H	[CH2]C(=O)Cn1cccc1 + [H]	398
C-C	[CH3] + O=[C]Cn1cccc1	361
C-H	CC(=O)[CH]n1cccc1 + [H]	350
C-C	C[C]=O + [CH2]n1cccc1	316
C-N	[CH2]C(C)=O + C1=C[N]C=C1	307

CC(C)(C)n1cccc1

bond	radicals formed	enthalpy of homolysis (kJ/mol)
C-H	CC(C)(C)n1c[c]cc1 + [H]	498
C-H	CC(C)(C)n1[c]ccc1 + [H]	496
C-H	[CH2]C(C)(C)n1cccc1 + [H]	432
C-N	C[C](C)C + C1=C[N]C=C1	328

CC(C)n1cccc1

bond	radicals formed	enthalpy of homolysis (kJ/mol)
C-H	CC(C)n1[c]ccc1 + [H]	500
C-H	CC(C)n1c[c]cc1 + [H]	498
C-H	[CH2]C(C)n1cccc1 + [H]	428
C-C	[CH3] + C[CH]n1cccc1	345
C-N	C[CH]C + C1=C[N]C=C1	334